**Calculated geometry (isolated molecules, Å, at the energy minimum)**

**C[C@@H]1N[C@@H]1Oc1ccccc1, C9H11NO**

22
C[C@@H]1N[C@@H]1Oc1ccccc1 C9H11NO
C 3.06 0.27 -1.49
C 2.78 0.09 -0.03
N 1.94 -1.08 0.34
C 1.44 0.27 0.54
O 0.44 0.69 -0.32
C -0.84 0.31 -0.00
C -1.85 0.90 -0.76
C -3.17 0.58 -0.51
C -3.51 -0.32 0.50
C -2.49 -0.90 1.24
C -1.16 -0.60 1.00
H 2.17 0.03 -2.07
H 3.34 1.30 -1.70
H 3.87 -0.39 -1.80
H 3.60 0.32 0.64
H 2.24 -1.48 1.22
H 1.32 0.63 1.55
H -1.57 1.60 -1.54
H -3.95 1.04 -1.11
H -4.54 -0.57 0.69
H -2.74 -1.61 2.02
H -0.38 -1.08 1.57

Rotational constants (GHz): 3.160, 0.618, 0.541

**CO[C@@H]1Cc2nc(/C=C(/C(C)=O)c3ccccc3)nnc21, C16H15N3O2**

36
CO[C@@H]1Cc2nc(/C=C(/C(C)=O)c3ccccc3)nnc21 C16H15N3O2
C 0.32 2.20 -5.32
O 1.06 2.47 -4.13
C 0.25 2.40 -3.00
C 1.08 2.52 -1.67
C 0.56 1.14 -1.33
N 0.60 0.23 -0.39
C -0.13 -0.85 -0.78
C -0.22 -2.01 0.13
C -0.19 -1.97 1.48
C -0.21 -3.26 2.25
C -0.29 -4.57 1.50
O -0.15 -3.24 3.46
C -0.19 -0.72 2.27
C -1.24 0.19 2.11
C -1.27 1.37 2.84
C -0.24 1.66 3.73
C 0.80 0.76 3.90
C 0.82 -0.43 3.18
N -0.77 -1.04 -1.94
N -0.81 -0.07 -2.87
C -0.16 1.01 -2.52
H 1.02 2.27 -6.14
H -0.11 1.19 -5.29
H -0.48 2.92 -5.45
H -0.59 3.11 -3.07
H 2.15 2.55 -1.88
H 0.80 3.32 -1.00
H -0.34 -2.95 -0.38
H -1.18 -4.61 0.88
H -0.31 -5.37 2.23
H 0.57 -4.69 0.85
H -2.04 -0.04 1.42
H -2.09 2.07 2.71
H -0.26 2.58 4.30
H 1.60 0.97 4.60
H 1.62 -1.14 3.33

Rotational constants (GHz): 0.554, 0.184, 0.148